Enthalpies of isomers of C5H9F2NS, calculated (gas phase, 298.15 K, from a machine-learned potential, ±1.7 kJ/mol):

| isomer | enthalpy above the lowest of these (kJ/mol) |
| --- | --- |
| CN(C)C(=S)CC(F)F | 0.0 |
| CN(C)CC(=S)C(F)F | 98.4 |